Conformers, computed (gas phase, atoms numbered as in the SMILES, hydrogens last, from a machine-learned potential, ±0.1 kcal/mol)

N#Cc1ccc(CCCc2ccc(Cl)cc2)cc1:

conformer	shape	ΔE (kcal/mol)
1	C5-C6-C7-C8 62°; C6-C7-C8-C9 61°; C7-C8-C9-C10 60°; C8-C9-C10-C11 61°	0.00
2	C5-C6-C7-C8 -89°; C6-C7-C8-C9 -179°; C7-C8-C9-C10 -63°; C8-C9-C10-C11 -73°	0.46
3	C5-C6-C7-C8 -107°; C6-C7-C8-C9 63°; C7-C8-C9-C10 -178°; C8-C9-C10-C11 88°	0.63
4	C5-C6-C7-C8 104°; C6-C7-C8-C9 -65°; C7-C8-C9-C10 179°; C8-C9-C10-C11 -98°	0.67
5	C5-C6-C7-C8 89°; C6-C7-C8-C9 -180°; C7-C8-C9-C10 180°; C8-C9-C10-C11 89°	0.86

NC(=O)CCCB(O)O:

conformer	shape	ΔE (kcal/mol)
1	H10-N1-C2-O3 1°; N1-C2-C4-C5 91°; C2-C4-C5-C6 55°; C4-C5-C6-B7 55°; C5-C6-B7-O8 102°; hydrogen bond O9-H···O3 1.81 Å	0.00
2	H10-N1-C2-O3 -180°; N1-C2-C4-C5 -141°; C2-C4-C5-C6 -117°; C4-C5-C6-B7 68°; C5-C6-B7-O8 -178°; hydrogen bond O9-H···O3 1.79 Å	1.74
3	H10-N1-C2-O3 176°; N1-C2-C4-C5 148°; C2-C4-C5-C6 -68°; C4-C5-C6-B7 178°; C5-C6-B7-O8 161°	4.88
4	H10-N1-C2-O3 -8°; N1-C2-C4-C5 -86°; C2-C4-C5-C6 -55°; C4-C5-C6-B7 92°; C5-C6-B7-O8 88°; hydrogen bond O9-H···O3 1.93 Å	6.24

NC(=O)CCCC1CC1:

conformer	shape	ΔE (kcal/mol)
1	H10-N1-C2-O3 9°; N1-C2-C4-C5 -153°; C2-C4-C5-C6 65°; C4-C5-C6-C7 60°; C5-C6-C7-C8 -92°	0.00
2	H10-N1-C2-O3 -8°; N1-C2-C4-C5 154°; C2-C4-C5-C6 -68°; C4-C5-C6-C7 176°; C5-C6-C7-C8 -152°	0.01
3	H10-N1-C2-O3 -174°; N1-C2-C4-C5 149°; C2-C4-C5-C6 -69°; C4-C5-C6-C7 178°; C5-C6-C7-C8 152°	0.24
4	H10-N1-C2-O3 -6°; N1-C2-C4-C5 -154°; C2-C4-C5-C6 82°; C4-C5-C6-C7 -60°; C5-C6-C7-C8 93°	0.52
5	H10-N1-C2-O3 170°; N1-C2-C4-C5 -180°; C2-C4-C5-C6 179°; C4-C5-C6-C7 -179°; C5-C6-C7-C8 -84°	0.85